Conformers, computed (gas phase, atoms numbered as in the SMILES, hydrogens last, ±0.004 eV)

**CN(C)c1ccc2ccc(C(N)=O)cc2n1**

| conformer | shape | ΔE (eV) |
| --- | --- | --- |
| 1 | C1-N2-C4-C5 17°; C9-C10-C11-N12 -162°; C10-C11-N12-H27 172° | 0.000 |
| 2 | C1-N2-C4-C5 -170°; C9-C10-C11-N12 -21°; C10-C11-N12-H27 -22° | 0.037 |

**CN(C)c1ccc2ccc(CN)cc2n1**

| conformer | shape | ΔE (eV) |
| --- | --- | --- |
| 1 | C1-N2-C4-C5 169°; C9-C10-C11-N12 -52°; C10-C11-N12-H28 178° | 0.000 |
| 2 | C1-N2-C4-C5 168°; C9-C10-C11-N12 49°; C10-C11-N12-H28 65° | 0.000 |
| 3 | C1-N2-C4-C5 170°; C9-C10-C11-N12 79°; C10-C11-N12-H28 57° | 0.001 |
| 4 | C1-N2-C4-C5 -17°; C9-C10-C11-N12 78°; C10-C11-N12-H28 -59° | 0.001 |

**CN(C)c1ccc2ccc(S)cc2n1**

| conformer | shape | ΔE (eV) |
| --- | --- | --- |
| 1 | C1-N2-C4-C5 -18°; C9-C10-S11-H25 178° | 0.000 |
| 2 | C1-N2-C4-C5 -170°; C9-C10-S11-H25 -4° | 0.009 |